Isomers (computed, isolated molecules, 298.15 K)

**C17H13FN2O2 (±1.3 kJ/mol)**

| isomer | ΔH relative to the lowest isomer listed (kJ/mol) |
| --- | --- |
| CC(=O)/C(=C/c1ccccc1)c1c(C#N)ccc(NO)c1F | 0.0 |
| CC(=O)/C(=C\c1ccccc1)c1c(C#N)ccc(NO)c1F | 15.4 |

**C13H22N3O2PS (±1.3 kJ/mol)**

| isomer | ΔH relative to the lowest isomer listed (kJ/mol) |
| --- | --- |
| CCO[C@H]1c2ncsc2C[C@](C)(C(N)=O)[C@@]1(N)P(C)C | 0.0 |
| CCO[C@H]1c2ncsc2C[C@](C)(C(N)=O)[C@]1(N)P(C)C | 6.3 |
| CCO[C@H]1c2ncsc2C[C@@](C)(C(N)=O)[C@]1(N)P(C)C | 7.3 |
| CCO[C@H]1c2ncsc2C[C@@](C)(C(N)=O)[C@@]1(N)P(C)C | 8.9 |

**C13H17F3NP (±1.2 kJ/mol)**

| isomer | ΔH relative to the lowest isomer listed (kJ/mol) |
| --- | --- |
| CN(/C=C/c1ccc(C(F)(F)F)cc1)CP(C)C | 0.0 |
| CN(/C=C\c1ccc(C(F)(F)F)cc1)CP(C)C | 17.7 |

**C10H13NO3 (±1 kJ/mol)**

| isomer | ΔH relative to the lowest isomer listed (kJ/mol) |
| --- | --- |
| CC(=O)O/C=C/N(C)Cc1ccco1 | 0.0 |
| CC(=O)O/C=C\N(C)Cc1ccco1 | 2.6 |

**C7H10BN3O3 (±3 kJ/mol)**

| isomer | ΔH relative to the lowest isomer listed (kJ/mol) |
| --- | --- |
| Nc1ccc(NC(=O)NB(O)O)cc1 | 0.0 |
| C=C(C)c1ncnnc1OCB(O)O | 385.5 |

**C3H7BrO2S (±0.7 kJ/mol)**

| isomer | ΔH relative to the lowest isomer listed (kJ/mol) |
| --- | --- |
| C[S@](=O)[C@@H](O)CBr | 0.0 |
| C[S@](=O)[C@H](O)CBr | 3.7 |

**C11H8N2O3 (±1.1 kJ/mol)**

| isomer | ΔH relative to the lowest isomer listed (kJ/mol) |
| --- | --- |
| N#C[C@H]1C(=O)NC(=O)[C@@H]1Oc1ccccc1 | 0.0 |
| N#C[C@H]1C(=O)NC(=O)[C@H]1Oc1ccccc1 | 4.6 |

**C7H11FN4 (±2 kJ/mol)**

| isomer | ΔH relative to the lowest isomer listed (kJ/mol) |
| --- | --- |
| CNc1nc(F)cc(N(C)C)n1 | 0.0 |
| CNc1cnc(F)nc1N(C)C | 64.1 |
| CN(N)c1cnc(CN)cc1F | 175.1 |